Enthalpies of isomers (calculated, gas phase, 298.15 K):

C8H11NO2 (±0.9 kJ/mol):

isomer: enthalpy above the lowest of these (kJ/mol)
- C=C[C@@H](C#N)OC/C=C/OC: 0
- C=C[C@@H](C#N)OC/C=C\OC: 7

C11H19NO2S (±3 kJ/mol):

- COC(=O)[C@@H]1CCS[C@@H]2C[C@@H](N)CC[C@H]21: 0
- CS[C@@]12COCC[C@@H]1[C@@H]2N[C@H]1CCOC1: 260
- CN(C)[C@@H]1CCC[C@@]2(CC(=O)O)SC[C@@H]12: 83
- CC(=O)N[C@@H]1CC[C@@H]1CO[C@@H]1CCCS1: 100
- O=C(OCCC[C@@H]1CCCN1)[C@@H]1CCS1: 127
- CC/C=C/[C@@]1(CCO)C[C@@H]2OCN[C@@H]2S1: 166

C9H12 (±0.8 kJ/mol):

- C=C(C)/C=C(\C)C#CC: 10
- C=C(C)/C=C(/C)C#CC: 0

C8H9BO4S (±1 kJ/mol):

- O=C1OC[C@@H](c2cccs2)[C@@H]1B(O)O: 0
- O=C1OC[C@@H](c2cccs2)[C@H]1B(O)O: 2